Electron affinities of radicals, computed (isolated molecules, 298.15 K, machine-learned potential, ±0.5 kcal/mol):

radical: anion, electron affinity (kcal/mol)
CSCOP([O])(=O)O: CSCOP(=O)([O-])O, 93.1
[NH]CC1COC(CO)C1: [NH-]CC1COC(CO)C1, 26.2
NCC1COC(C[O])C1: NCC1COC(C[O-])C1, 49.5
[O]N=CC(F)(F)F: [O-]N=CC(F)(F)F, 53.5
COC(C)CC[S]: COC(C)CC[S-], 48.5
O=C([CH]CO)C[N+](=O)[O-]: O=C([CH-]CO)C[N+](=O)[O-], 65.0
[O]CCC(=O)C[N+](=O)[O-]: O=C(CC[O-])C[N+](=O)[O-], 68.7
[NH]C1CCCC1ON=O: [NH-]C1CCCC1ON=O, 31.4